# Acidities (computed, gas phase, 298.15 K, machine-learned potential, ±0.5 kcal/mol)

## C#Cc1cc(C=C)cc(CN)c1

| ion formed | atom | deprotonation enthalpy (kcal/mol) |
| --- | --- | --- |
| [C-]#Cc1cc(C=C)cc(CN)c1 | C | 368.2 |
| C#Cc1cc(C=C)cc(C[NH-])c1 | N | 385.9 |

## C#Cc1cc(C=C)cc(OC)c1

| ion formed | atom | deprotonation enthalpy (kcal/mol) |
| --- | --- | --- |
| [C-]#Cc1cc(C=C)cc(OC)c1 | C | 369.2 |